Bond dissociation enthalpy by substituent, computed (gas phase, 298.15 K, ±2 kJ/mol):

substituent: molecule, product, bond dissociation enthalpy (kJ/mol)
methylsulfonyl: CC(=O)OCNCS(C)(=O)=O, [CH2]OC(C)=O + CS(=O)(=O)C[NH], 374
acetoxy: CC(=O)OCNCOC(C)=O, [CH2]OC(C)=O + CC(=O)OC[NH], 379
hydroxymethyl: CC(=O)OCNCCO, [CH2]OC(C)=O + [NH]CCO, 363
acetyl: CC(=O)CNCOC(C)=O, CC(=O)C[NH] + [CH2]OC(C)=O, 363
methylthio: CSCNCOC(C)=O, CSC[NH] + [CH2]OC(C)=O, 368

H: N#CCCCCN, N#CCCCC[NH] + [H], 417
cyclopropyl: N#CCCC(CN)C1CC1, N#CCCC(C[NH])C1CC1 + [H], 415
carboxymethyl: N#CCCC(CN)CC(=O)O, N#CCCC(C[NH])CC(=O)O + [H], 421
4-chlorophenyl: N#CCCC(CN)c1ccc(Cl)cc1, N#CCCC(C[NH])c1ccc(Cl)cc1 + [H], 417
silyl: N#CCCC([SiH3])CN, N#CCCC([SiH3])C[NH] + [H], 418

tert-butyl: CC(C)(C)CC(C=O)Oc1ccccc1, CC(C)(C)C[C](C=O)Oc1ccccc1 + [H], 344
ethyl: CCCC(C=O)Oc1ccccc1, CCC[C](C=O)Oc1ccccc1 + [H], 351
methyl: CCC(C=O)Oc1ccccc1, CC[C](C=O)Oc1ccccc1 + [H], 354
cyano: N#CCC(C=O)Oc1ccccc1, N#CC[C](C=O)Oc1ccccc1 + [H], 352
isopropyl: CC(C)CC(C=O)Oc1ccccc1, CC(C)C[C](C=O)Oc1ccccc1 + [H], 348